## Calculated conformers (gas phase, atoms numbered as in the SMILES, hydrogens last, from a machine-learned potential, ±0.1 kcal/mol)

### CO[C@@H]1C(=O)OC[C@@H]1[S@@](C)=O

conformer,shape,energy above the lowest (kcal/mol)
1,C1-O2-C3-C4 -78°; C7-C8-S9-C10 -62°,0.00
2,C1-O2-C3-C4 -165°; C7-C8-S9-C10 -60°,1.11
3,C1-O2-C3-C4 -78°; C7-C8-S9-C10 67°,1.91
4,C1-O2-C3-C4 -74°; C7-C8-S9-C10 -41°,3.00
5,C1-O2-C3-C4 -73°; C7-C8-S9-C10 -159°,4.49

### CO[C@@H]1C(=O)OC[C@@H]1[S@](C)=O

conformer,shape,energy above the lowest (kcal/mol)
1,C1-O2-C3-C4 -75°; C7-C8-S9-C10 161°,0.00
2,C1-O2-C3-C4 -72°; C7-C8-S9-C10 -178°,1.03
3,C1-O2-C3-C4 -165°; C7-C8-S9-C10 -72°,2.86
4,C1-O2-C3-C4 -76°; C7-C8-S9-C10 87°,2.90

### CO[C@@H]1C(=O)OC[C@H]1[S@@](C)=O

conformer,shape,energy above the lowest (kcal/mol)
1,C1-O2-C3-C4 -80°; C7-C8-S9-C10 -61°,0.00
2,C1-O2-C3-C4 -78°; C7-C8-S9-C10 -167°,0.14
3,C1-O2-C3-C4 -78°; C7-C8-S9-C10 59°,1.07
4,C1-O2-C3-C4 -72°; C7-C8-S9-C10 -163°,1.44
5,C1-O2-C3-C4 56°; C7-C8-S9-C10 -172°,1.63

### CO[C@@H]1C(=O)OC[C@H]1[S@](C)=O

conformer,shape,energy above the lowest (kcal/mol)
1,C1-O2-C3-C4 -80°; C7-C8-S9-C10 -176°,0.00
2,C1-O2-C3-C4 55°; C7-C8-S9-C10 -178°,2.08
3,C1-O2-C3-C4 -76°; C7-C8-S9-C10 -81°,3.02
4,C1-O2-C3-C4 -163°; C7-C8-S9-C10 60°,3.60

### CO[C@@H]1C(=O)OC[C@@H]1[SiH3]

conformer,shape,energy above the lowest (kcal/mol)
1,C1-O2-C3-C4 -74°,0.00
2,C1-O2-C3-C4 -77°,1.32
3,C1-O2-C3-C4 -163°,3.05

### CO[C@@H]1COC(=O)[C@@H]1NC(C)=O

conformer,shape,energy above the lowest (kcal/mol)
1,C1-O2-C3-C4 -85°; C6-C8-N9-C10 -180°; C8-N9-C10-C11 178°,0.00
2,C1-O2-C3-C4 -87°; C6-C8-N9-C10 180°; C8-N9-C10-C11 180°,0.02
3,C1-O2-C3-C4 -154°; C6-C8-N9-C10 163°; C8-N9-C10-C11 -170°,0.11
4,C1-O2-C3-C4 -81°; C6-C8-N9-C10 119°; C8-N9-C10-C11 -173°,0.92
5,C1-O2-C3-C4 54°; C6-C8-N9-C10 168°; C8-N9-C10-C11 -174°,1.95